Isomers (calculated, isolated molecules, 298.15 K, from a machine-learned potential, ±0.3 kcal/mol)

**C16H25F3N2O3**

isomer                                                    relative enthalpy (kcal/mol)
CC[C@@H]1CCN(C(=O)OC)[C@@]23NCCC[C@@H]2CC[C@]13OC(F)(F)F  0.0
CC[C@@H]1CCN(C(=O)OC)[C@@]23NCCC[C@H]2CC[C@@]13OC(F)(F)F  5.3
CC[C@@H]1CCN(C(=O)OC)[C@]23NCCC[C@@H]2CC[C@@]13OC(F)(F)F  22.1
CC[C@@H]1CCN(C(=O)OC)[C@@]23NCCC[C@H]2CC[C@]13OC(F)(F)F   23.9

**C6H9NO2S**

isomer                            relative enthalpy (kcal/mol)
CS[C@@H]1C(=O)N[C@H]1[C@H]1CO1    0.0
CS[C@@H]1C(=O)N[C@H]1[C@@H]1CO1   0.2
CS[C@@H]1C(=O)N[C@@H]1[C@H]1CO1   0.5
CS[C@@H]1C(=O)N[C@@H]1[C@@H]1CO1  0.9